# Calculated enthalpies of homolysis (isolated molecules, 298.15 K, some bonds left out, ±0.5 kcal/mol)

## NC1CCCC1F

bond: radicals formed; enthalpy of homolysis (kcal/mol)
- C-F: NC1[CH]CCC1 + fluorine atom, [F]; 113.4
- N-H: [NH]C1CCCC1F + hydrogen atom, [H]; 100.7
- C-H: NC1CCC[C]1F + hydrogen atom, [H]; 98.8
- C-H: NC1[CH]CCC1F + hydrogen atom, [H]; 98.2
- C-H: NC1CC[CH]C1F + hydrogen atom, [H]; 97.8
- C-H: NC1C[CH]CC1F + hydrogen atom, [H]; 97.1
- C-H: N[C]1CCCC1F + hydrogen atom, [H]; 88.8
- C-N: amino radical, [NH2] + FC1[CH]CCC1; 84.4

## NC1CCCC1N

- N-H: [NH]C1CCCC1N + hydrogen atom, [H]; 99.7
- C-H: NC1[CH]CCC1N + hydrogen atom, [H]; 96.9
- C-H: NC1C[CH]CC1N + hydrogen atom, [H]; 96.8
- C-H: N[C]1CCCC1N + hydrogen atom, [H]; 89.0
- C-N: amino radical, [NH2] + NC1[CH]CCC1; 85.1

## NC1CCCC1O

- O-H: NC1CCCC1[O] + hydrogen atom, [H]; 105.6
- N-H: [NH]C1CCCC1O + hydrogen atom, [H]; 100.4
- C-H: NC1CC[CH]C1O + hydrogen atom, [H]; 98.5
- C-H: NC1[CH]CCC1O + hydrogen atom, [H]; 97.2
- C-H: NC1C[CH]CC1O + hydrogen atom, [H]; 96.8
- C-O: NC1[CH]CCC1 + hydroxyl radical, [OH]; 96.3
- C-H: NC1CCC[C]1O + hydrogen atom, [H]; 93.4
- C-H: N[C]1CCCC1O + hydrogen atom, [H]; 92.0
- C-N: amino radical, [NH2] + OC1[CH]CCC1; 86.8

## NC1CCCC1S

- N-H: [NH]C1CCCC1S + hydrogen atom, [H]; 100.8
- C-H: NC1[CH]CCC1S + hydrogen atom, [H]; 97.7
- C-H: NC1C[CH]CC1S + hydrogen atom, [H]; 96.6
- C-H: NC1CC[CH]C1S + hydrogen atom, [H]; 96.1
- C-H: NC1CCC[C]1S + hydrogen atom, [H]; 90.3
- C-H: N[C]1CCCC1S + hydrogen atom, [H]; 88.9
- S-H: NC1CCCC1[S] + hydrogen atom, [H]; 87.3
- C-N: amino radical, [NH2] + SC1[CH]CCC1; 84.6
- C-S: NC1[CH]CCC1 + sulfanyl radical, [SH]; 73.8

## NC1CCCC1[N+](=O)[O-]

- N-H: [NH]C1CCCC1[N+](=O)[O-] + hydrogen atom, [H]; 101.1
- C-H: NC1[CH]CCC1[N+](=O)[O-] + hydrogen atom, [H]; 97.5
- C-H: NC1C[CH]CC1[N+](=O)[O-] + hydrogen atom, [H]; 97.1
- C-H: NC1CC[CH]C1[N+](=O)[O-] + hydrogen atom, [H]; 96.8
- C-H: NC1CCC[C]1[N+](=O)[O-] + hydrogen atom, [H]; 93.0
- C-H: N[C]1CCCC1[N+](=O)[O-] + hydrogen atom, [H]; 86.8
- C-N: amino radical, [NH2] + O=[N+]([O-])C1[CH]CCC1; 84.2
- C-N: NC1[CH]CCC1 + O=[N+][O-]; 61.5

## NC1CCCC1c1ccccc1

- C-H: NC1CCCC1c1cc[c]cc1 + hydrogen atom, [H]; 112.9
- C-H: NC1CCCC1c1c[c]ccc1 + hydrogen atom, [H]; 112.4
- C-H: NC1CCCC1c1[c]cccc1 + hydrogen atom, [H]; 111.8
- C-C: NC1[CH]CCC1 + phenyl radical, [c]1ccccc1; 100.8
- N-H: [NH]C1CCCC1c1ccccc1 + hydrogen atom, [H]; 100.3
- C-H: NC1[CH]CCC1c1ccccc1 + hydrogen atom, [H]; 97.9
- C-H: NC1C[CH]CC1c1ccccc1 + hydrogen atom, [H]; 96.3
- C-H: NC1CC[CH]C1c1ccccc1 + hydrogen atom, [H]; 96.3
- C-H: N[C]1CCCC1c1ccccc1 + hydrogen atom, [H]; 90.7
- C-H: NC1CCC[C]1c1ccccc1 + hydrogen atom, [H]; 85.2
- C-N: amino radical, [NH2] + [CH]1CCCC1c1ccccc1; 84.4

## NCC1CCCC1C(=O)OO

- N-H: [NH]CC1CCCC1C(=O)OO + hydrogen atom, [H]; 100.7
- C-H: NCC1CC[CH]C1C(=O)OO + hydrogen atom, [H]; 97.1
- O-H: NCC1CCCC1C(=O)O[O] + hydrogen atom, [H]; 97.1
- C-H: NCC1[CH]CCC1C(=O)OO + hydrogen atom, [H]; 96.7
- C-H: NC[C]1CCCC1C(=O)OO + hydrogen atom, [H]; 96.6
- C-H: NCC1C[CH]CC1C(=O)OO + hydrogen atom, [H]; 96.5
- C-H: N[CH]C1CCCC1C(=O)OO + hydrogen atom, [H]; 92.1
- C-H: NCC1CCC[C]1C(=O)OO + hydrogen atom, [H]; 90.8
- C-N: amino radical, [NH2] + [CH2]C1CCCC1C(=O)OO; 86.8
- C-O: NCC1CCCC1[C]=O + [O]O; 83.5
- C-C: [CH2]N + O=C(OO)C1[CH]CCC1; 81.1
- O-O: NCC1CCCC1C([O])=O + hydroxyl radical, [OH]; 46.2

## NCC1CCCC1C1CC1

- C-H: NCC1CCCC1C1[CH]C1 + hydrogen atom, [H]; 108.7
- C-H: NCC1CCCC1[C]1CC1 + hydrogen atom, [H]; 105.8
- N-H: [NH]CC1CCCC1C1CC1 + hydrogen atom, [H]; 99.6
- C-H: NCC1[CH]CCC1C1CC1 + hydrogen atom, [H]; 97.5
- C-H: NCC1CC[CH]C1C1CC1 + hydrogen atom, [H]; 97.2
- C-H: NC[C]1CCCC1C1CC1 + hydrogen atom, [H]; 96.3
- C-H: NCC1C[CH]CC1C1CC1 + hydrogen atom, [H]; 96.2
- C-C: NCC1[CH]CCC1 + [CH]1CC1; 95.8
- C-H: NCC1CCC[C]1C1CC1 + hydrogen atom, [H]; 93.7
- C-H: N[CH]C1CCCC1C1CC1 + hydrogen atom, [H]; 92.3
- C-N: amino radical, [NH2] + [CH2]C1CCCC1C1CC1; 85.4
- C-C: [CH2]N + [CH]1CCCC1C1CC1; 79.3